Calculated bonds broken and formed (gas phase, 298.15 K, bond dissociation enthalpies in kJ/mol, ±3 kJ/mol)

CN(CC(=O)O)C(=O)CCCO + [H][H] → O + CN(CC=O)C(=O)CCCO
Broken: O-C in CN(CC(=O)O)C(=O)CCCO 458.0, H-H in [H][H] 435.4
Formed: O-H in O 496.4, C-H in CN(CC=O)C(=O)CCCO 366.3
ΔH = 893.4 - 862.7 = 30.7 kJ/mol

CN(CC(=O)O)C(=O)CCc1ccccc1 + CCl → CN(C)CC(=O)O + O=C(Cl)CCc1ccccc1
Broken: N-C in CN(CC(=O)O)C(=O)CCc1ccccc1 389.8, C-Cl in CCl 349.7
Formed: N-C in CN(C)CC(=O)O 329.2, C-Cl in O=C(Cl)CCc1ccccc1 353.3
ΔH = 739.5 - 682.5 = 57.0 kJ/mol